# Computed heats of reaction (isolated molecules, 298.15 K, from a machine-learned potential, ±1 kcal/mol)

reaction	type	reaction enthalpy (kcal/mol)
Clc1cnc(Cc2c[nH]c3c2COCC3)nn1 + O[N+](=O)[O-] (nitric acid) → O=[N+]([O-])c1[nH]c2c(c1Cc1ncc(Cl)nn1)COCC2 + O (water)	nitration of the aromatic ring with nitric acid	-31.8
Clc1cnc(Cc2c[nH]c3c2COCC3)nn1 + ClCl (chlorine) → Clc1cnc(Cc2c[nH]c3c2C(Cl)OCC3)nn1 + Cl (hydrogen chloride)	chlorination of a saturated carbon	-35.8